## Bond dissociation enthalpies, calculated (isolated molecules, 298.15 K, ±2 kJ/mol)

### CC(=O)C(C)CCBr

bond	radicals formed	bond dissociation enthalpy (kJ/mol)
C-Br	[CH2]CC(C)C(C)=O + [Br]	303.3
C-C	C[CH]C(C)=O + [CH2]CBr	329.5
C-C	CC(=O)[CH]CCBr + [CH3]	342.3
C-C	C[C]=O + C[CH]CCBr	347.0
C-C	[CH3] + CC([C]=O)CCBr	356.0
C-H	C[C](CCBr)C(C)=O + [H]	373.2
C-C	[CH2]C(C)C(C)=O + [CH2]Br	383.8
C-H	[CH2]C(=O)C(C)CCBr + [H]	402.4
C-H	CC(=O)C(C)[CH]CBr + [H]	408.7
C-H	CC(=O)C(C)C[CH]Br + [H]	414.1
C-H	[CH2]C(CCBr)C(C)=O + [H]	424.1

### NCC1CC(=O)N(C2CC2)C1

bond	radicals formed	bond dissociation enthalpy (kJ/mol)
C-C	[CH2]N + O=C1C[CH]CN1C1CC1	339.5
C-N	[NH2] + [CH2]C1CC(=O)N(C2CC2)C1	360.2
C-H	N[CH]C1CC(=O)N(C2CC2)C1 + [H]	386.0
C-H	NCC1[CH]N(C2CC2)C(=O)C1 + [H]	389.3
C-H	NCC1[CH]C(=O)N(C2CC2)C1 + [H]	398.4
C-H	NC[C]1CC(=O)N(C2CC2)C1 + [H]	405.7
N-H	[NH]CC1CC(=O)N(C2CC2)C1 + [H]	414.8
C-H	NCC1CC(=O)N([C]2CC2)C1 + [H]	423.4
C-N	NCC1C[N]C(=O)C1 + [CH]1CC1	429.6
C-H	NCC1CC(=O)N(C2[CH]C2)C1 + [H]	458.3

### Cc1ccc2cccc(C(N)=O)c2c1

bond	radicals formed	bond dissociation enthalpy (kJ/mol)
C-H	[CH2]c1ccc2cccc(C(N)=O)c2c1 + [H]	371.9
C-N	Cc1ccc2cccc([C]=O)c2c1 + [NH2]	403.3
C-C	Cc1ccc2ccc[c]c2c1 + N[C]=O	415.2
C-C	[CH3] + NC(=O)c1cccc2cc[c]cc12	433.9
N-H	Cc1ccc2cccc(C([NH])=O)c2c1 + [H]	462.4
C-H	Cc1[c]c2c(C(N)=O)cccc2cc1 + [H]	464.8
C-H	Cc1ccc2cc[c]c(C(N)=O)c2c1 + [H]	465.7
C-H	Cc1[c]cc2cccc(C(N)=O)c2c1 + [H]	470.9
C-H	Cc1c[c]c2cccc(C(N)=O)c2c1 + [H]	472.5
C-H	Cc1ccc2[c]ccc(C(N)=O)c2c1 + [H]	472.8
C-H	Cc1ccc2c[c]cc(C(N)=O)c2c1 + [H]	473.0

### c1cc(COC2CCc3cnccc3CCO2)ncn1

bond	radicals formed	bond dissociation enthalpy (kJ/mol)
C-O	[CH2]c1ccncn1 + [O]C1CCc2cnccc2CCO1	302.7
C-H	[CH](OC1CCc2cnccc2CCO1)c1ccncn1 + [H]	352.1
C-H	[CH]1CC(OCc2ccncn2)OCCc2ccncc21 + [H]	365.0
C-O	[O]Cc1ccncn1 + [CH]1CCc2cnccc2CCO1	367.7
C-H	[CH]1COC(OCc2ccncn2)CCc2cnccc21 + [H]	384.6
C-H	[CH]1Cc2ccncc2CCC(OCc2ccncn2)O1 + [H]	396.5
C-C	[c]1ccncn1 + [CH2]OC1CCc2cnccc2CCO1	397.8
C-H	[CH]1Cc2cnccc2CCOC1OCc1ccncn1 + [H]	407.0
C-H	c1cc(CO[C]2CCc3cnccc3CCO2)ncn1 + [H]	407.7
C-H	[c]1cc(COC2CCc3cnccc3CCO2)ncn1 + [H]	431.4
C-H	[c]1nccc2c1CCC(OCc1ccncn1)OCC2 + [H]	432.2
C-H	[c]1nccc(COC2CCc3cnccc3CCO2)n1 + [H]	439.2
C-H	[c]1cc2c(cn1)CCC(OCc1ccncn1)OCC2 + [H]	439.8
C-H	[c]1cncc2c1CCOC(OCc1ccncn1)CC2 + [H]	456.2
C-H	[c]1cncnc1COC1CCc2cnccc2CCO1 + [H]	466.5